# Electron affinities of radicals (calculated, isolated molecules, 298.15 K, ±0.02 eV)

radical: anion, electron affinity (eV)
O=[N+]([O-])c1cncc([S])c1: O=[N+]([O-])c1cncc([S-])c1, 3.199
[O]c1coc(-c2ccccc2)n1: [O-]c1coc(-c2ccccc2)n1, 2.175